Computed reaction thermochemistry (gas phase, 298.15 K, from a machine-learned potential, ±3 kJ/mol)

reaction: type; ΔH (kJ/mol); Gibbs energy of reaction (kJ/mol)
- N#Cc1ccc(COC(=O)O)cc1 + O[N+](=O)[O-] (nitric acid) -> N#Cc1ccc(COC(=O)O)cc1[N+](=O)[O-] + O (water): nitration of the aromatic ring with nitric acid; -97; -89
- N#Cc1ccc(COC(=O)O)cc1 + O (water) -> NC(=O)c1ccc(COC(=O)O)cc1: addition of water to the C≡N bond; -74; -26
- N#Cc1ccc(COC(=O)O)cc1 + ClCl (chlorine) -> N#Cc1ccc(COC(=O)O)c(Cl)c1 + Cl (hydrogen chloride): chlorination of the aromatic ring; -117; -113
- N#Cc1ccc(COC(=O)O)cc1 + C (methane) -> COC(=O)O + Cc1ccc(C#N)cc1: exchange of groups with methane; 13; -1
- CN1CCC(F)CC1 + ClCl (chlorine) -> FC1CCN(CCl)CC1 + Cl (hydrogen chloride): chlorination of a saturated carbon; -142; -140
- CN1CCC(F)CC1 + ClCl (chlorine) -> CN1CCC(F)C(Cl)C1 + Cl (hydrogen chloride): chlorination of a saturated carbon; -124; -122